# Conformers, computed (isolated molecules, atoms numbered as in the SMILES, hydrogens last, from a machine-learned potential, ±0.1 kcal/mol)

## CNc1c(F)ccnc1/N=N\c1nnc(/C=N\O)[nH]1

conformer: shape | relative energy (kcal/mol)
- 1: C1-N2-C3-C4 -37°; N8-C9-N10-N11 -44°; N10-N11-C12-N13 -49°; N14-C15-C16-N17 -178°; C16-N17-O18-H27 179°; hydrogen bond N19-H···O18 2.13 Å | 0.00
- 2: C1-N2-C3-C4 146°; N8-C9-N10-N11 -51°; N10-N11-C12-N13 -49°; N14-C15-C16-N17 -179°; C16-N17-O18-H27 180°; hydrogen bond N19-H···O18 2.13 Å | 0.10
- 3: C1-N2-C3-C4 42°; N8-C9-N10-N11 -47°; N10-N11-C12-N13 -52°; N14-C15-C16-N17 -179°; C16-N17-O18-H27 -180°; hydrogen bond N19-H···O18 2.13 Å | 0.69

## C1CS[C@H]2CNCS[C@@H]2C1

- 1: C5 on C4 equatorial; S8 on C9 equatorial; S3 on C4 equatorial; C10 on C9 equatorial | 0.00
- 2: C5 on C4 equatorial; S8 on C9 equatorial; S3 on C4 equatorial; C10 on C9 equatorial | 2.93

## CN(C)[C@H](N)OCc1ccccc1

- 1: C1-N2-C4-N5 -169°; N2-C4-N5-H21 55°; N2-C4-O6-C7 -163°; C4-O6-C7-C8 68°; O6-C7-C8-C9 -121° | 0.00
- 2: C1-N2-C4-N5 -69°; N2-C4-N5-H21 171°; N2-C4-O6-C7 -63°; C4-O6-C7-C8 -179°; O6-C7-C8-C9 65° | 0.33
- 3: C1-N2-C4-N5 -56°; N2-C4-N5-H21 -57°; N2-C4-O6-C7 64°; C4-O6-C7-C8 91°; O6-C7-C8-C9 -144° | 0.86
- 4: C1-N2-C4-N5 -60°; N2-C4-N5-H21 -56°; N2-C4-O6-C7 63°; C4-O6-C7-C8 -164°; O6-C7-C8-C9 -164° | 1.06
- 5: C1-N2-C4-N5 178°; N2-C4-N5-H21 -56°; N2-C4-O6-C7 63°; C4-O6-C7-C8 -166°; O6-C7-C8-C9 24° | 1.11

## Fc1ccc(/C=C\[C@H]2C[C@H]2Br)cc1

- 1: C4-C5-C6-C7 -144°; C6-C7-C8-C9 169° | 0.00
- 2: C4-C5-C6-C7 -38°; C6-C7-C8-C9 126° | 0.01
- 3: C4-C5-C6-C7 -146°; C6-C7-C8-C9 50° | 0.90

## Fc1ccc(/C=C\[C@H]2C[C@@H]2Br)cc1

- 1: C4-C5-C6-C7 36°; C6-C7-C8-C9 169° | 0.00
- 2: C4-C5-C6-C7 148°; C6-C7-C8-C9 -115° | 0.90
- 3: C4-C5-C6-C7 -147°; C6-C7-C8-C9 45° | 1.65
- 4: C4-C5-C6-C7 -90°; C6-C7-C8-C9 -7° | 4.60

## CSCC(=O)/C=C/C(F)(F)F

- 1: C1-S2-C3-C4 66°; S2-C3-C4-O5 -104°; C3-C4-C6-C7 178°; C6-C7-C8-F9 -121° | 0.00
- 2: C1-S2-C3-C4 66°; S2-C3-C4-O5 -98°; C3-C4-C6-C7 -3°; C6-C7-C8-F9 120° | 1.12
- 3: C1-S2-C3-C4 -163°; S2-C3-C4-O5 -114°; C3-C4-C6-C7 -180°; C6-C7-C8-F9 -120° | 3.09
- 4: C1-S2-C3-C4 68°; S2-C3-C4-O5 -6°; C3-C4-C6-C7 0°; C6-C7-C8-F9 -120° | 3.20
- 5: C1-S2-C3-C4 -171°; S2-C3-C4-O5 110°; C3-C4-C6-C7 0°; C6-C7-C8-F9 -2° | 3.41